A distorted molecule, calculated positions (Å), relaxed positions (Å), forces (eV/Å, ±0.009) and work on the way back, half of force times distance (eV). Atoms in the order of the SMILES, hydrogens last

CC[C@H](C)P(C)C:

22
positions, relaxed positions, forces, work
C -2.606 0.918 -0.149 -2.609 0.895 -0.089 -0.546 -1.090 1.188 0.049
C -1.559 -0.106 -0.484 -1.524 -0.107 -0.463 0.743 -0.937 1.846 0.033
C -0.159 0.355 -0.057 -0.108 0.364 -0.118 0.311 0.500 -3.410 0.114
C 0.223 1.628 -0.852 0.265 1.635 -0.877 3.231 -0.459 0.119 0.065
P 1.028 -0.961 -0.560 1.117 -0.976 -0.498 1.352 0.203 1.528 0.106
C 2.619 -0.230 0.323 2.609 -0.284 0.323 -0.643 -3.578 -0.938 0.100
C 0.631 -2.183 0.792 0.667 -2.200 0.800 1.699 -0.175 0.685 0.035
H -3.588 0.432 -0.266 -3.600 0.474 -0.259 0.161 0.680 -0.164 0.013
H -2.507 1.193 0.922 -2.538 1.168 0.966 -0.131 0.162 -0.686 -0.015
H -2.453 1.755 -0.799 -2.537 1.809 -0.676 -0.437 0.612 -0.109 0.028
H -1.706 -1.083 0.064 -1.727 -1.048 0.053 -0.386 0.922 -0.727 0.024
H -1.572 -0.282 -1.543 -1.571 -0.324 -1.533 0.148 -0.346 -0.538 0.005
H -0.047 0.616 0.945 -0.060 0.562 0.961 -0.200 -0.016 1.996 0.018
H 1.338 1.953 -0.645 1.273 1.967 -0.633 -2.145 -0.544 -0.063 0.066
H 0.243 1.467 -1.927 0.218 1.463 -1.954 -0.368 -0.201 -0.177 0.007
H -0.389 2.455 -0.634 -0.413 2.452 -0.636 -0.778 1.010 0.322 0.007
H 3.345 -1.107 0.386 3.366 -1.067 0.387 -0.830 1.071 -0.138 0.013
H 2.352 0.012 1.332 2.389 0.074 1.331 0.001 0.780 0.377 0.024
H 3.044 0.484 -0.330 3.027 0.531 -0.263 0.410 1.099 -0.090 0.019
H -0.266 -2.732 0.589 -0.260 -2.708 0.544 -0.581 -0.188 -0.033 -0.003
H 0.585 -1.672 1.784 0.560 -1.729 1.779 -0.189 -0.339 -0.721 0.014
H 1.461 -2.948 0.884 1.453 -2.953 0.856 -0.819 0.835 -0.271 0.005

Sum of the work: 0.726 eV. Energy above the relaxed shape: 0.753 eV